Acidities (computed, gas phase, 298.15 K, ±0.5 kcal/mol)

CC(C)c1c[nH]c(O)n1

ion formed: atom; deprotonation enthalpy (kcal/mol)
- CC(C)c1c[nH]c([O-])n1: O; 344.0
- CC(C)c1c[n-]c(O)n1: N; 347.7

CC(=O)OC(C)CN

- [CH2-]C(=O)OC(C)CN: C; 367.8
- CC(=O)OC(C)C[NH-]: N; 390.3

CCN1CCC(CN)CC1

- CCN1CCC(C[NH-])CC1: N; 394.5

COC(=O)CC(=O)NCN

- COC(=O)[CH-]C(=O)NCN: C; 342.2
- COC(=O)CC(=O)[N-]CN: N; 353.0
- COC(=O)CC(=O)NC[NH-]: N; 381.0